## Isomers (calculated, gas phase, 298.15 K, machine-learned potential, ±0.8 kcal/mol)

### C13H24N2Si

isomer	ΔH relative to the lowest isomer listed (kcal/mol)
CNc1cccc([Si](C)(C)CC(C)(C)C)n1	0.0
Cn1ccc2c1[C@@H]([Si](C)(C)C)[C@H](CN)CC2	6.4
C[Si](C)(C)[C@@]12CCN[C@@H]1CC[C@H](C#N)CC2	9.4

### C15H17N5O2

isomer	ΔH relative to the lowest isomer listed (kcal/mol)
O=C(Nc1cccnc1)N[C@@H](O)C[C@H]1Cc2cncnc2C1	0.0
COc1c(C)cnc2c1C[C@@H](NC(=O)c1ccnnn1)CC2	50.0
NC(=O)c1ccccc1/N=N/[C@@H](CC1CCC1)c1ncno1	73.8
c1ccc(Oc2conn2)c(/N=N/[C@@H]2C[C@@H]3CC[C@@H]3CN2)c1	121.2